Distorted molecules, calculated positions (Å) and forces (eV/Å, ±0.009). Atoms in the order of the SMILES, hydrogens last

## N#C[C@@](O)(CS)c1ccc(C(F)(F)F)cc1

Energy above the relaxed shape: 0.257 eV

{"atoms": ["N", "C", "C", "O", "C", "S", "C", "C", "C", "C", "C", "F", "F", "F", "C", "C", "H", "H", "H", "H", "H", "H", "H", "H"],
 "positions": [[-2.391, 0.566, -2.911], [-1.579, -0.022, -2.334], [-0.482, -0.763, -1.659], [-0.778, -2.132, -1.619], [0.818, -0.506, -2.448], [0.798, -1.24, -4.1], [-0.3, -0.254, -0.241], [0.069, -1.142, 0.765], [0.314, -0.67, 2.048], [0.191, 0.687, 2.324], [0.509, 1.19, 3.701], [-0.081, 2.361, 3.957], [1.958, 1.391, 3.879], [0.12, 0.329, 4.646], [-0.182, 1.577, 1.323], [-0.43, 1.103, 0.042], [-0.66, -2.468, -2.518], [1.027, 0.56, -2.501], [1.629, -0.997, -1.913], [-0.128, -0.422, -4.617], [0.15, -2.195, 0.545], [0.59, -1.358, 2.834], [-0.289, 2.627, 1.545], [-0.743, 1.793, -0.73]],
 "forces": [[0.017, -0.012, 0.012], [-0.015, 0.011, -0.011], [-0.008, 0.016, -0.005], [0.0, -0.007, 0.002], [0.011, 0.003, -0.007], [-0.003, -0.001, -0.009], [-0.006, -0.01, -0.012], [0.002, -0.008, 0.042], [0.004, -0.047, 0.009], [0.386, 0.109, 0.098], [1.799, 0.336, 0.507], [0.59, -0.357, -0.041], [-3.327, -0.446, -0.366], [0.525, 0.361, -0.282], [0.012, -0.011, 0.003], [-0.008, 0.013, 0.053], [0.0, 0.0, 0.005], [0.0, -0.005, 0.003], [0.002, 0.0, 0.006], [-0.002, -0.001, 0.004], [-0.005, 0.019, 0.003], [0.017, 0.005, -0.004], [0.01, 0.023, -0.001], [-0.003, 0.005, -0.005]]}

## FC(F)(F)[C@H]1CC[C@@H](S)CC1

Energy above the relaxed shape: 0.313 eV

{"atoms": ["F", "C", "F", "F", "C", "C", "C", "C", "S", "C", "C", "H", "H", "H", "H", "H", "H", "H", "H", "H", "H", "H"],
 "positions": [[-0.72, 2.89, -1.013], [-0.672, 2.053, 0.037], [0.653, 2.101, 0.485], [-1.393, 2.636, 1.042], [-1.131, 0.718, -0.23], [-0.388, 0.079, -1.47], [0.979, -0.456, -1.091], [0.855, -1.458, 0.086], [2.478, -2.199, 0.499], [0.21, -0.763, 1.289], [-1.171, -0.208, 0.934], [-2.186, 0.866, -0.588], [-1.059, -0.736, -1.837], [-0.347, 0.823, -2.302], [1.39, -1.011, -1.955], [1.646, 0.345, -0.812], [0.247, -2.314, -0.225], [3.076, -1.045, 0.817], [0.892, 0.022, 1.657], [0.119, -1.488, 2.119], [-1.615, 0.296, 1.801], [-1.825, -1.068, 0.676]],
 "forces": [[-0.137, -0.507, 0.376], [1.814, 2.805, 1.765], [-1.396, -0.075, -0.55], [0.41, -0.308, -0.763], [-1.646, -1.491, -3.022], [-1.05, 0.519, 0.041], [-0.237, -1.447, -0.396], [0.286, 0.671, -0.121], [-0.3, 0.077, -0.041], [0.341, -0.563, 0.662], [0.067, -0.806, 0.929], [0.775, 0.043, 0.363], [0.611, 0.433, 0.325], [0.114, -0.522, 0.681], [0.042, 0.44, 0.388], [0.272, 0.181, 0.01], [0.035, 0.086, 0.017], [-0.006, 0.009, 0.001], [-0.326, -0.19, -0.237], [-0.021, 0.303, -0.385], [0.063, -0.192, -0.155], [0.29, 0.533, 0.114]]}